Computed oxime formation with NO by substituent (gas phase, 298.15 K, ±0.8 kcal/mol):

substituent	molecule	product	reaction enthalpy (kcal/mol)
bromo	O=C(CBr)c1cccc(C2CC2)c1	ON=C(CBr)c1cccc(C2CC2)c1 + O	-11.8
carbamoyl	NC(=O)CC(=O)c1cccc(C2CC2)c1	NC(=O)CC(=NO)c1cccc(C2CC2)c1 + O	-11.5
nitro	O=C(C[N+](=O)[O-])c1cccc(C2CC2)c1	O=[N+]([O-])CC(=NO)c1cccc(C2CC2)c1 + O	-11.4
methylsulfonyl	CS(=O)(=O)CC(=O)c1cccc(C2CC2)c1	CS(=O)(=O)CC(=NO)c1cccc(C2CC2)c1 + O	-11.1
carboxy	O=C(O)CC(=O)c1cccc(C2CC2)c1	O=C(O)CC(=NO)c1cccc(C2CC2)c1 + O	-11.0
trifluoromethyl	O=C(CC(F)(F)F)c1cccc(C2CC2)c1	ON=C(CC(F)(F)F)c1cccc(C2CC2)c1 + O	-10.7
chloro	O=C(CCl)c1cccc(C2CC2)c1	ON=C(CCl)c1cccc(C2CC2)c1 + O	-10.6
methoxycarbonyl	COC(=O)CC(=O)c1cccc(C2CC2)c1	COC(=O)CC(=NO)c1cccc(C2CC2)c1 + O	-10.5
fluoro	O=C(CF)c1cccc(C2CC2)c1	ON=C(CF)c1cccc(C2CC2)c1 + O	-10.3
phenyl	O=C(Cc1ccccc1)c1cccc(C2CC2)c1	ON=C(Cc1ccccc1)c1cccc(C2CC2)c1 + O	-10.3
cyano	N#CCC(=O)c1cccc(C2CC2)c1	N#CCC(=NO)c1cccc(C2CC2)c1 + O	-10.2
cyclopropyl	O=C(CC1CC1)c1cccc(C2CC2)c1	ON=C(CC1CC1)c1cccc(C2CC2)c1 + O	-10.2
tert-butyl	CC(C)(C)CC(=O)c1cccc(C2CC2)c1	CC(C)(C)CC(=NO)c1cccc(C2CC2)c1 + O	-10.2
dimethylamino	CN(C)CC(=O)c1cccc(C2CC2)c1	CN(C)CC(=NO)c1cccc(C2CC2)c1 + O	-10.1
isopropyl	CC(C)CC(=O)c1cccc(C2CC2)c1	CC(C)CC(=NO)c1cccc(C2CC2)c1 + O	-9.9
acetamido	CC(=O)NCC(=O)c1cccc(C2CC2)c1	CC(=O)NCC(=NO)c1cccc(C2CC2)c1 + O	-9.9
ethynyl	C#CCC(=O)c1cccc(C2CC2)c1	C#CCC(=NO)c1cccc(C2CC2)c1 + O	-9.9
mercapto	O=C(CS)c1cccc(C2CC2)c1	ON=C(CS)c1cccc(C2CC2)c1 + O	-9.8
H	CC(=O)c1cccc(C2CC2)c1	CC(=NO)c1cccc(C2CC2)c1 + O	-9.7
ethyl	CCCC(=O)c1cccc(C2CC2)c1	CCCC(=NO)c1cccc(C2CC2)c1 + O	-9.7
methylthio	CSCC(=O)c1cccc(C2CC2)c1	CSCC(=NO)c1cccc(C2CC2)c1 + O	-9.6
aminomethyl	NCCC(=O)c1cccc(C2CC2)c1	NCCC(=NO)c1cccc(C2CC2)c1 + O	-9.5
methoxy	COCC(=O)c1cccc(C2CC2)c1	COCC(=NO)c1cccc(C2CC2)c1 + O	-9.4
acetoxy	CC(=O)OCC(=O)c1cccc(C2CC2)c1	CC(=O)OCC(=NO)c1cccc(C2CC2)c1 + O	-9.4
methyl	CCC(=O)c1cccc(C2CC2)c1	CCC(=NO)c1cccc(C2CC2)c1 + O	-9.2
amino	NCC(=O)c1cccc(C2CC2)c1	NCC(=NO)c1cccc(C2CC2)c1 + O	-8.0
hydroxymethyl	O=C(CCO)c1cccc(C2CC2)c1	OCCC(=NO)c1cccc(C2CC2)c1 + O	-7.4
vinyl	C=CCC(=O)c1cccc(C2CC2)c1	C=CCC(=NO)c1cccc(C2CC2)c1 + O	-7.1
hydroxy	O=C(CO)c1cccc(C2CC2)c1	OCC(=NO)c1cccc(C2CC2)c1 + O	-6.9